Calculated conformers (gas phase, atoms numbered as in the SMILES, hydrogens last, machine-learned potential, ±0.1 kcal/mol)

CC(C)[C@H](Sc1ccccc1)[C@H]([C@H](C)[C@H]1CC[C@@H](C)C1)C(C)(C)C

conformer	shape	ΔE (kcal/mol)
1	C1-C2-C4-S5 -82°; C2-C4-S5-C6 154°; C4-S5-C6-C7 120°; C2-C4-C12-C13 52°; C4-C12-C13-C14 -86°	0.00
2	C1-C2-C4-S5 -49°; C2-C4-S5-C6 -60°; C4-S5-C6-C7 121°; C2-C4-C12-C13 -39°; C4-C12-C13-C14 -67°	6.82
3	C1-C2-C4-S5 -51°; C2-C4-S5-C6 89°; C4-S5-C6-C7 -168°; C2-C4-C12-C13 -166°; C4-C12-C13-C14 151°	7.49
4	C1-C2-C4-S5 -96°; C2-C4-S5-C6 76°; C4-S5-C6-C7 -128°; C2-C4-C12-C13 -145°; C4-C12-C13-C14 71°	9.30
5	C1-C2-C4-S5 52°; C2-C4-S5-C6 116°; C4-S5-C6-C7 -46°; C2-C4-C12-C13 -160°; C4-C12-C13-C14 -91°	10.88

CC(C)[C@H](Sc1ccccc1)[C@H]([C@@H](C)[C@H]1CC[C@@H](C)C1)C(C)(C)C

conformer	shape	ΔE (kcal/mol)
1	C1-C2-C4-S5 170°; C2-C4-S5-C6 111°; C4-S5-C6-C7 155°; C2-C4-C12-C13 -145°; C4-C12-C13-C14 -47°	0.00
2	C1-C2-C4-S5 -90°; C2-C4-S5-C6 74°; C4-S5-C6-C7 -120°; C2-C4-C12-C13 49°; C4-C12-C13-C14 -68°	2.38
3	C1-C2-C4-S5 -90°; C2-C4-S5-C6 74°; C4-S5-C6-C7 -122°; C2-C4-C12-C13 49°; C4-C12-C13-C14 -68°	2.44
4	C1-C2-C4-S5 -63°; C2-C4-S5-C6 93°; C4-S5-C6-C7 -118°; C2-C4-C12-C13 -107°; C4-C12-C13-C14 -54°	4.26
5	C1-C2-C4-S5 170°; C2-C4-S5-C6 100°; C4-S5-C6-C7 -114°; C2-C4-C12-C13 -150°; C4-C12-C13-C14 53°	4.99

C[S@](=O)[C@H]1C[C@H]1c1ccncc1

conformer	shape	ΔE (kcal/mol)
1	C1-S2-C4-C5 -152°; C5-C6-C7-C8 7°	0.00
2	C1-S2-C4-C5 99°; C5-C6-C7-C8 -21°	0.47
3	C1-S2-C4-C5 -24°; C5-C6-C7-C8 -45°	3.21

C[S@](=O)[C@H]1C[C@@H]1c1ccncc1

conformer	shape	ΔE (kcal/mol)
1	C1-S2-C4-C5 81°; C5-C6-C7-C8 -32°	0.00
2	C1-S2-C4-C5 79°; C5-C6-C7-C8 -128°	1.25
3	C1-S2-C4-C5 -158°; C5-C6-C7-C8 -32°	1.46
4	C1-S2-C4-C5 -160°; C5-C6-C7-C8 -125°	2.88